Computed conformers (gas phase, atoms numbered as in the SMILES, hydrogens last, machine-learned potential, ±0.004 eV):

CO[C@@H]1CCC[C@@H]1C=[N+]=[N-]

conformer: shape | energy above the lowest (eV)
1: C1-O2-C3-C4 -79°; C6-C7-C8-N9 119° | 0.000
2: C1-O2-C3-C4 -68°; C6-C7-C8-N9 15° | 0.013
3: C1-O2-C3-C4 -169°; C6-C7-C8-N9 158° | 0.056
4: C1-O2-C3-C4 -67°; C6-C7-C8-N9 180° | 0.069
5: C1-O2-C3-C4 -67°; C6-C7-C8-N9 -97° | 0.099

CO[C@@H]1CCC[C@H]1C=[N+]=[N-]

1: C1-O2-C3-C4 -172°; C6-C7-C8-N9 -142° | 0.000
2: C1-O2-C3-C4 -71°; C6-C7-C8-N9 11° | 0.007
3: C1-O2-C3-C4 -78°; C6-C7-C8-N9 38° | 0.014
4: C1-O2-C3-C4 -173°; C6-C7-C8-N9 63° | 0.022
5: C1-O2-C3-C4 -170°; C6-C7-C8-N9 -137° | 0.045

CO[C@@H]1CCC[C@H]1CN

1: C1-O2-C3-C4 -168°; C6-C7-C8-N9 -174°; C7-C8-N9-H23 -175° | 0.000
2: C1-O2-C3-C4 -81°; C6-C7-C8-N9 -178°; C7-C8-N9-H23 178° | 0.008
3: C1-O2-C3-C4 -171°; C6-C7-C8-N9 63°; C7-C8-N9-H23 -76° | 0.032
4: C1-O2-C3-C4 -71°; C6-C7-C8-N9 -65°; C7-C8-N9-H23 -62° | 0.038
5: C1-O2-C3-C4 70°; C6-C7-C8-N9 -176°; C7-C8-N9-H23 -178° | 0.077

CO[C@@H]1CCC[C@H]1Cc1ccccc1

1: C1-O2-C3-C4 -168°; C6-C7-C8-C9 -171°; C7-C8-C9-C10 74° | 0.000
2: C1-O2-C3-C4 -71°; C6-C7-C8-C9 62°; C7-C8-C9-C10 89° | 0.018
3: C1-O2-C3-C4 -71°; C6-C7-C8-C9 -66°; C7-C8-C9-C10 -79° | 0.024
4: C1-O2-C3-C4 -173°; C6-C7-C8-C9 -60°; C7-C8-C9-C10 103° | 0.035
5: C1-O2-C3-C4 -165°; C6-C7-C8-C9 179°; C7-C8-C9-C10 71° | 0.036